# Bond dissociation enthalpies of CCc1ncccc1C (computed, isolated molecules, 298.15 K, ±0.5 kcal/mol)

bond	radicals formed	bond dissociation enthalpy (kcal/mol)
C-C	methyl radical, [CH3] + [CH2]c1ncccc1C	78.2
C-C	ethyl radical, [CH2]C + Cc1[c]nccc1	97.8
C-C	CCc1[c]cccn1 + methyl radical, [CH3]	102.9
C-H	[CH2]Cc1ncccc1C + hydrogen atom, [H]	101.5
C-H	C[CH]c1ncccc1C + hydrogen atom, [H]	87.4
C-H	CCc1n[c]ccc1C + hydrogen atom, [H]	107.2
C-H	CCc1nc[c]cc1C + hydrogen atom, [H]	113.2
C-H	CCc1ncc[c]c1C + hydrogen atom, [H]	111.7
C-H	[CH2]c1cccnc1CC + hydrogen atom, [H]	90.0